Deprotonation enthalpies, calculated (gas phase, 298.15 K, ±0.02 eV)

**COCOCC#N**

{"ion_formed": "COCO[CH-]C#N", "atom": "C", "deprotonation_enthalpy_ev": 16.103}

**O=C(Nc1coc(B(O)OB(O)O)n1)c1c[nH]cn1**

{"ion_formed": "O=C(Nc1coc(B(O)OB(O)O)n1)c1c[n-]cn1", "atom": "N", "deprotonation_enthalpy_ev": 14.247}
{"ion_formed": "O=C([N-]c1coc(B(O)OB(O)O)n1)c1c[nH]cn1", "atom": "N", "deprotonation_enthalpy_ev": 14.927}
{"ion_formed": "O=C(Nc1coc(B([O-])OB(O)O)n1)c1c[nH]cn1", "atom": "O", "deprotonation_enthalpy_ev": 15.013}
{"ion_formed": "O=C(Nc1coc(B(O)OB([O-])O)n1)c1c[nH]cn1", "atom": "O", "deprotonation_enthalpy_ev": 15.540}